# Enthalpies of homolysis (computed, gas phase, 298.15 K, some bonds left out, machine-learned potential, ±0.5 kcal/mol)

## C#CC1CC(SC)CCC1=O

bond: radicals formed | enthalpy of homolysis (kcal/mol)
- C-S: C#CC1C[CH]CCC1=O + C[S] | 72.7
- C-S: C#CC1CC([S])CCC1=O + methyl radical, [CH3] | 74.1
- C-H: C#C[C]1CC(SC)CCC1=O + hydrogen atom, [H] | 83.2
- C-H: C#CC1CC(SC)C[CH]C1=O + hydrogen atom, [H] | 91.9
- C-H: C#CC1C[C](SC)CCC1=O + hydrogen atom, [H] | 93.2
- C-H: C#CC1CC(S[CH2])CCC1=O + hydrogen atom, [H] | 93.6
- C-H: C#CC1[CH]C(SC)CCC1=O + hydrogen atom, [H] | 99.0
- C-H: C#CC1CC(SC)[CH]CC1=O + hydrogen atom, [H] | 99.5
- C-C: [C]#C + CSC1C[CH]C(=O)CC1 | 115.1
- C-H: [C]#CC1CC(SC)CCC1=O + hydrogen atom, [H] | 133.3

## O=C(O)C1CCCC(C(=O)O)N1

- C-C: O=[C]O + O=C(O)C1CCC[CH]N1 | 85.2
- N-H: O=C(O)C1CCCC(C(=O)O)[N]1 + hydrogen atom, [H] | 97.0
- C-H: O=C(O)C1C[CH]CC(C(=O)O)N1 + hydrogen atom, [H] | 99.9
- C-H: O=C(O)C1[CH]CCC(C(=O)O)N1 + hydrogen atom, [H] | 100.7
- C-O: O=[C]C1CCCC(C(=O)O)N1 + hydroxyl radical, [OH] | 108.5

## C=Cc1ccc2cccc(C(=O)OC)c2c1

- C-O: C=Cc1ccc2cccc(C([O])=O)c2c1 + methyl radical, [CH3] | 86.2
- C-O: C=Cc1ccc2cccc([C]=O)c2c1 + methoxy radical, C[O] | 98.2
- C-H: [CH2]OC(=O)c1cccc2ccc(C=C)cc12 + hydrogen atom, [H] | 99.1
- C-H: C=[C]c1ccc2cccc(C(=O)OC)c2c1 + hydrogen atom, [H] | 102.5
- C-C: C=Cc1ccc2ccc[c]c2c1 + CO[C]=O | 105.6
- C-H: [CH]=Cc1ccc2cccc(C(=O)OC)c2c1 + hydrogen atom, [H] | 111.9
- C-H: C=Cc1[c]c2c(C(=O)OC)cccc2cc1 + hydrogen atom, [H] | 112.2
- C-H: C=Cc1[c]cc2cccc(C(=O)OC)c2c1 + hydrogen atom, [H] | 112.2
- C-H: C=Cc1ccc2cc[c]c(C(=O)OC)c2c1 + hydrogen atom, [H] | 112.9
- C-H: C=Cc1c[c]c2cccc(C(=O)OC)c2c1 + hydrogen atom, [H] | 113.0
- C-H: C=Cc1ccc2[c]ccc(C(=O)OC)c2c1 + hydrogen atom, [H] | 113.0
- C-H: C=Cc1ccc2c[c]cc(C(=O)OC)c2c1 + hydrogen atom, [H] | 113.2
- C-C: vinyl radical, [CH]=C + COC(=O)c1cccc2cc[c]cc12 | 116.5

## C#Cc1ccnc(OC)n1

- C-O: C#Cc1ccnc([O])n1 + methyl radical, [CH3] | 81.3
- C-H: C#Cc1ccnc(O[CH2])n1 + hydrogen atom, [H] | 99.0
- C-H: C#Cc1c[c]nc(OC)n1 + hydrogen atom, [H] | 106.9
- C-O: C#Cc1ccn[c]n1 + methoxy radical, C[O] | 107.8
- C-H: C#Cc1[c]cnc(OC)n1 + hydrogen atom, [H] | 116.6
- C-C: [C]#C + COc1n[c]ccn1 | 132.0
- C-H: [C]#Cc1ccnc(OC)n1 + hydrogen atom, [H] | 133.9